Effects of one substituent, calculated (isolated molecules, 298.15 K, ±3 kJ/mol):

Bond dissociation enthalpy

| substituent | molecule | product | bond dissociation enthalpy (kJ/mol) |
| --- | --- | --- | --- |
| cyclopropyl | CC(C)(C)c1cccc(NC(=O)CC2CC2)c1 | CC(C)(C)c1cc[c]c(NC(=O)CC2CC2)c1 + [H] | 473.9 |
| cyano | CC(C)(C)c1cccc(NC(=O)CC#N)c1 | CC(C)(C)c1cc[c]c(NC(=O)CC#N)c1 + [H] | 476.1 |
| fluoro | CC(C)(C)c1cccc(NC(=O)CF)c1 | CC(C)(C)c1cc[c]c(NC(=O)CF)c1 + [H] | 475.1 |
| carboxy | CC(C)(C)c1cccc(NC(=O)CC(=O)O)c1 | CC(C)(C)c1cc[c]c(NC(=O)CC(=O)O)c1 + [H] | 475.8 |
| methylthio | CSCC(=O)Nc1cccc(C(C)(C)C)c1 | CSCC(=O)Nc1[c]ccc(C(C)(C)C)c1 + [H] | 474.1 |

Oxidation of the C(=O)-H group with hydrogen peroxide with OO

| substituent | molecule | product | reaction enthalpy (kJ/mol) |
| --- | --- | --- | --- |
| trifluoromethyl | O=CN(CCC(=O)O)CC(F)(F)F | O=C(O)CCN(CC(F)(F)F)C(=O)O + O | -350.0 |
| 4-chlorophenyl | O=CN(CCC(=O)O)Cc1ccc(Cl)cc1 | O=C(O)CCN(Cc1ccc(Cl)cc1)C(=O)O + O | -340.5 |
| carbamoyl | NC(=O)CN(C=O)CCC(=O)O | NC(=O)CN(CCC(=O)O)C(=O)O + O | -342.5 |
| H | CN(C=O)CCC(=O)O | CN(CCC(=O)O)C(=O)O + O | -341.4 |
| methylsulfinyl | CS(=O)CN(C=O)CCC(=O)O | CS(=O)CN(CCC(=O)O)C(=O)O + O | -347.5 |

Proton affinity

| substituent | molecule | product | proton affinity (kJ/mol) |
| --- | --- | --- | --- |
| vinyl | C=CCOc1cccc(C=C)c1 | C=CC[OH+]c1cccc(C=C)c1 | 810.5 |
| carboxy | C=Cc1cccc(OCC(=O)O)c1 | C=Cc1cccc([OH+]CC(=O)O)c1 | 810.4 |
| cyano | C=Cc1cccc(OCC#N)c1 | C=Cc1cccc([OH+]CC#N)c1 | 739.2 |
| formyl | C=Cc1cccc(OCC=O)c1 | C=Cc1cccc([OH+]CC=O)c1 | 803.7 |
| nitro | C=Cc1cccc(OC[N+](=O)[O-])c1 | C=Cc1cccc([OH+]C[N+](=O)[O-])c1 | 748.9 |